Effects of one substituent, calculated (gas phase, 298.15 K, ±0.6 kcal/mol)

Bond dissociation enthalpy:

substituent: molecule, product, bond dissociation enthalpy (kcal/mol)
- tert-butyl: C#Cc1ccc2c(C(C)(C)C)c[nH]c2c1, C#Cc1[c]c2[nH]cc(C(C)(C)C)c2cc1 + [H], 114.6
- aminomethyl: C#Cc1ccc2c(CN)c[nH]c2c1, C#Cc1[c]c2[nH]cc(CN)c2cc1 + [H], 114.6
- methyl: C#Cc1ccc2c(C)c[nH]c2c1, C#Cc1[c]c2[nH]cc(C)c2cc1 + [H], 114.7
- benzyl: C#Cc1ccc2c(Cc3ccccc3)c[nH]c2c1, C#Cc1[c]c2[nH]cc(Cc3ccccc3)c2cc1 + [H], 114.7
- phenyl: C#Cc1ccc2c(-c3ccccc3)c[nH]c2c1, C#Cc1[c]c2[nH]cc(-c3ccccc3)c2cc1 + [H], 114.7
- amino: C#Cc1ccc2c(N)c[nH]c2c1, C#Cc1[c]c2[nH]cc(N)c2cc1 + [H], 114.7
- H: C#Cc1ccc2cc[nH]c2c1, C#Cc1[c]c2[nH]ccc2cc1 + [H], 114.7
- vinyl: C#Cc1ccc2c(C=C)c[nH]c2c1, C#Cc1[c]c2[nH]cc(C=C)c2cc1 + [H], 114.7
- hydroxymethyl: C#Cc1ccc2c(CO)c[nH]c2c1, C#Cc1[c]c2[nH]cc(CO)c2cc1 + [H], 114.7
- hydroxy: C#Cc1ccc2c(O)c[nH]c2c1, C#Cc1[c]c2[nH]cc(O)c2cc1 + [H], 114.9
- methoxy: C#Cc1ccc2c(OC)c[nH]c2c1, C#Cc1[c]c2[nH]cc(OC)c2cc1 + [H], 114.9
- formyl: C#Cc1ccc2c(C=O)c[nH]c2c1, C#Cc1[c]c2[nH]cc(C=O)c2cc1 + [H], 115.0
- acetoxy: C#Cc1ccc2c(OC(C)=O)c[nH]c2c1, C#Cc1[c]c2[nH]cc(OC(C)=O)c2cc1 + [H], 115.0
- chloro: C#Cc1ccc2c(Cl)c[nH]c2c1, C#Cc1[c]c2[nH]cc(Cl)c2cc1 + [H], 115.0
- carboxy: C#Cc1ccc2c(C(=O)O)c[nH]c2c1, C#Cc1[c]c2[nH]cc(C(=O)O)c2cc1 + [H], 115.0
- fluoro: C#Cc1ccc2c(F)c[nH]c2c1, C#Cc1[c]c2[nH]cc(F)c2cc1 + [H], 115.0
- methylsulfonyl: C#Cc1ccc2c(S(C)(=O)=O)c[nH]c2c1, C#Cc1[c]c2[nH]cc(S(C)(=O)=O)c2cc1 + [H], 115.1
- trifluoromethyl: C#Cc1ccc2c(C(F)(F)F)c[nH]c2c1, C#Cc1[c]c2[nH]cc(C(F)(F)F)c2cc1 + [H], 115.1
- cyano: C#Cc1ccc2c(C#N)c[nH]c2c1, C#Cc1[c]c2[nH]cc(C#N)c2cc1 + [H], 115.3
- nitro: C#Cc1ccc2c([N+](=O)[O-])c[nH]c2c1, C#Cc1[c]c2[nH]cc([N+](=O)[O-])c2cc1 + [H], 115.3

substituent: molecule, product, bond dissociation enthalpy (kcal/mol)
- isopropenyl: C=C(C)C(CO)CO, C=C(C)[C](CO)CO + [H], 88.2
- ethynyl: C#CC(CO)CO, C#C[C](CO)CO + [H], 88.7
- 4-methoxyphenyl: COc1ccc(C(CO)CO)cc1, COc1ccc([C](CO)CO)cc1 + [H], 89.3
- 4-cyanophenyl: N#Cc1ccc(C(CO)CO)cc1, N#Cc1ccc([C](CO)CO)cc1 + [H], 89.3
- 4-chlorophenyl: OCC(CO)c1ccc(Cl)cc1, OC[C](CO)c1ccc(Cl)cc1 + [H], 89.7
- 4-(trifluoromethyl)phenyl: OCC(CO)c1ccc(C(F)(F)F)cc1, OC[C](CO)c1ccc(C(F)(F)F)cc1 + [H], 89.9
- mercapto: OCC(S)CO, OC[C](S)CO + [H], 94.8
- 2-hydroxyethyl: OCCC(CO)CO, OCC[C](CO)CO + [H], 95.3
- hydroxymethyl: OCC(CO)CO, OC[C](CO)CO + [H], 96.9
- silyl: OCC([SiH3])CO, OC[C]([SiH3])CO + [H], 97.0
- benzyl: OCC(CO)Cc1ccccc1, OC[C](CO)Cc1ccccc1 + [H], 97.2
- cyclobutyl: OCC(CO)C1CCC1, OC[C](CO)C1CCC1 + [H], 98.2
- chloro: OCC(Cl)CO, OC[C](Cl)CO + [H], 98.2
- ethyl: CCC(CO)CO, CC[C](CO)CO + [H], 98.3
- methyl: CC(CO)CO, C[C](CO)CO + [H], 98.5
- aminomethyl: NCC(CO)CO, NC[C](CO)CO + [H], 98.5
- fluoromethyl: OCC(CO)CF, OC[C](CO)CF + [H], 98.7
- allyl: C=CCC(CO)CO, C=CC[C](CO)CO + [H], 98.8
- difluoromethyl: OCC(CO)C(F)F, OC[C](CO)C(F)F + [H], 99.4
- acetoxy: CC(=O)OC(CO)CO, CC(=O)O[C](CO)CO + [H], 100.2

Proton affinity:

substituent: molecule, product, proton affinity (kcal/mol)
- bromo: CC(CCc1ccccc1)OC(=O)CBr, CC(CCc1ccccc1)OC(=[OH+])CBr, 205.2
- difluoromethyl: CC(CCc1ccccc1)OC(=O)CC(F)F, CC(CCc1ccccc1)OC(=[OH+])CC(F)F, 206.4
- H: CC(=O)OC(C)CCc1ccccc1, CC(=[OH+])OC(C)CCc1ccccc1, 207.3
- ethyl: CCCC(=O)OC(C)CCc1ccccc1, CCCC(=[OH+])OC(C)CCc1ccccc1, 209.1
- dimethylphosphino: CC(CCc1ccccc1)OC(=O)CP(C)C, CC(CCc1ccccc1)OC(=[OH+])CP(C)C, 212.2
- methoxy: COCC(=O)OC(C)CCc1ccccc1, COCC(=[OH+])OC(C)CCc1ccccc1, 213.1
- 2-oxopropyl: CC(=O)CCC(=O)OC(C)CCc1ccccc1, CC(=O)CCC(=[OH+])OC(C)CCc1ccccc1, 220.2
- 2-hydroxyethyl: CC(CCc1ccccc1)OC(=O)CCCO, CC(CCc1ccccc1)OC(=[OH+])CCCO, 220.8